# Acidities (calculated, isolated molecules, 298.15 K, machine-learned potential, ±0.6 kcal/mol)

## CC(=O)NCNS(=O)(=O)c1cccc(C(N)=O)c1

ion formed                               atom  deprotonation enthalpy (kcal/mol)
CC(=O)NC[N-]S(=O)(=O)c1cccc(C(N)=O)c1    N     329.6
CC(=O)[N-]CNS(=O)(=O)c1cccc(C(N)=O)c1    N     331.6
CC(=O)NCNS(=O)(=O)c1cccc(C([NH-])=O)c1   N     337.9
[CH2-]C(=O)NCNS(=O)(=O)c1cccc(C(N)=O)c1  C     347.7

## O=C1C=CC=CC1Br

ion formed       atom  deprotonation enthalpy (kcal/mol)
O=c1cccc[c-]1Br  C     321.3

## NC(=O)c1cccc(OCCO)c1

ion formed                atom  deprotonation enthalpy (kcal/mol)
[NH-]C(=O)c1cccc(OCCO)c1  N     351.2
NC(=O)c1cccc(OCC[O-])c1   O     363.5

## FCC=CCS

ion formed  atom  deprotonation enthalpy (kcal/mol)
FCC=CC[S-]  S     347.7

## CC(=O)OC1CC(c2ccccc2)CCC1=O

ion formed                        atom  deprotonation enthalpy (kcal/mol)
CC(=O)OC1CC(c2ccccc2)C[CH-]C1=O   C     359.2
CC(=O)O[C-]1CC(c2ccccc2)CCC1=O    C     360.3
[CH2-]C(=O)OC1CC(c2ccccc2)CCC1=O  C     363.5